Enthalpies of isomers, computed (isolated molecules, 298.15 K):

C11H12N2O3 (±1.1 kJ/mol)

isomer,enthalpy above the lowest of these (kJ/mol)
C/N=C(\C[C@H]1CO1)c1ccc([N+](=O)[O-])cc1,0
C/N=C(/C[C@H]1CO1)c1ccc([N+](=O)[O-])cc1,2

C8H13FO2 (±2 kJ/mol)

isomer,enthalpy above the lowest of these (kJ/mol)
O=C(O)[C@@H]1CC[C@@H](CF)CC1,0
CC(=O)O[C@H]1CCCC[C@@H]1F,14
CC(=O)O[C@H](F)CC1CCC1,107
C=C[C@H](CCO)O/C=C/CF,263

C6H6F4O (±0.9 kJ/mol)

isomer,enthalpy above the lowest of these (kJ/mol)
F/C=C\[C@H]1C[C@H]1OC(F)(F)F,0
F/C=C/[C@H]1C[C@@H]1OC(F)(F)F,2
F/C=C\[C@H]1C[C@@H]1OC(F)(F)F,2
F/C=C/[C@H]1C[C@H]1OC(F)(F)F,4

C12H16FN5 (±3 kJ/mol)

isomer,enthalpy above the lowest of these (kJ/mol)
CC(C)(C)CN(CF)c1ccnc2ncnnc12,0
N[C@H]1C[C@H](F)[C@@H]2[C@H]1NC[C@H]2/N=C/c1cccnn1,31